# Computed geometry (gas phase, Å, at the energy minimum)

## CCO[C@@H]1CCCCCC[C@H]1CC, C12H24O

Rotational constants (GHz): 0.979, 0.602, 0.414

37
CCO[C@@H]1CCCCCC[C@H]1CC
C -1.899 2.500 -2.339
C -0.569 2.706 -1.641
O 0.043 1.479 -1.286
C -0.414 0.933 -0.049
C 0.407 1.527 1.097
C 1.870 1.081 1.191
C 2.187 -0.138 2.074
C 2.047 -1.523 1.433
C 0.673 -2.186 1.541
C -0.511 -1.301 1.155
C -0.343 -0.584 -0.195
C -1.352 -1.073 -1.234
C -1.161 -2.539 -1.597
H -1.761 1.905 -3.241
H -2.333 3.460 -2.620
H -2.610 1.983 -1.695
H -0.692 3.342 -0.759
H 0.131 3.208 -2.309
H -1.465 1.216 0.105
H -0.094 1.353 2.050
H 0.386 2.610 0.953
H 2.434 1.920 1.601
H 2.266 0.920 0.185
H 1.592 -0.089 2.992
H 3.227 -0.032 2.389
H 2.767 -2.198 1.901
H 2.351 -1.453 0.386
H 0.676 -3.082 0.915
H 0.528 -2.528 2.569
H -1.414 -1.915 1.135
H -0.675 -0.572 1.948
H 0.653 -0.796 -0.593
H -1.254 -0.462 -2.131
H -2.364 -0.915 -0.846
H -1.282 -3.190 -0.730
H -0.162 -2.707 -2.000
H -1.882 -2.856 -2.350

## CCO[C@@H]1CCCCCN1, C8H17NO

Rotational constants (GHz): 2.777, 0.732, 0.641

27
CCO[C@@H]1CCCCCN1
C -3.598 0.134 1.553
C -2.688 0.493 0.403
O -1.601 -0.416 0.402
C -0.612 -0.104 -0.557
C 0.250 -1.358 -0.652
C 1.582 -1.161 -1.373
C 2.696 -0.657 -0.458
C 2.527 0.772 0.044
C 1.183 1.069 0.704
N 0.061 1.129 -0.222
H -3.071 0.238 2.499
H -4.467 0.791 1.565
H -3.942 -0.895 1.463
H -3.222 0.418 -0.552
H -2.314 1.513 0.502
H -1.095 0.075 -1.527
H -0.349 -2.119 -1.154
H 0.427 -1.727 0.360
H 1.895 -2.117 -1.795
H 1.455 -0.480 -2.220
H 3.652 -0.731 -0.981
H 2.761 -1.331 0.401
H 3.329 0.997 0.753
H 2.651 1.469 -0.791
H 1.247 2.027 1.223
H 0.948 0.322 1.464
H 0.299 1.651 -1.052

## CCO[C@@H]1CCCCCO1, C8H16O2

Rotational constants (GHz): 2.361, 0.856, 0.759

26
CCO[C@@H]1CCCCCO1
C -3.491 0.468 0.321
C -2.281 0.877 -0.482
O -1.348 -0.193 -0.442
C -0.174 0.070 -1.159
C 0.627 -1.218 -1.215
C 1.317 -1.641 0.081
C 2.504 -0.746 0.439
C 2.144 0.573 1.132
C 0.775 1.120 0.769
O 0.539 1.173 -0.635
H -3.213 0.286 1.358
H -4.242 1.256 0.298
H -3.929 -0.443 -0.082
H -1.829 1.784 -0.074
H -2.550 1.081 -1.524
H -0.430 0.392 -2.173
H -0.056 -1.998 -1.552
H 1.389 -1.096 -1.988
H 1.683 -2.659 -0.063
H 0.595 -1.689 0.899
H 3.196 -1.296 1.079
H 3.048 -0.530 -0.482
H 2.148 0.438 2.217
H 2.908 1.318 0.907
H 0.680 2.145 1.130
H -0.009 0.529 1.243

## CCO[C@@H]1CCCCOC[C@@H]1S(N)(=O)=O, C9H19NO4S

Rotational constants (GHz): 0.715, 0.498, 0.345

34
CCO[C@@H]1CCCCOC[C@@H]1S(N)(=O)=O
C 2.179 -2.398 -1.039
C 2.083 -1.230 -0.079
O 0.734 -0.815 0.125
C 0.291 0.131 -0.842
C 0.865 1.542 -0.607
C 1.225 1.915 0.836
C 0.183 1.668 1.922
C -1.160 2.338 1.697
O -1.788 1.970 0.478
C -2.009 0.580 0.330
C -1.238 0.092 -0.892
S -1.813 -1.526 -1.387
N -1.704 -2.372 0.018
O -3.210 -1.456 -1.680
O -0.907 -2.019 -2.380
H 1.732 -2.160 -2.002
H 1.658 -3.266 -0.636
H 3.223 -2.669 -1.193
H 2.460 -1.509 0.905
H 2.681 -0.387 -0.433
H 0.617 -0.204 -1.831
H 0.161 2.264 -1.017
H 1.779 1.638 -1.197
H 2.127 1.369 1.121
H 1.500 2.973 0.835
H 0.050 0.595 2.053
H 0.573 2.045 2.871
H -1.042 3.420 1.635
H -1.827 2.118 2.538
H -1.711 0.024 1.216
H -3.074 0.409 0.166
H -1.546 0.708 -1.742
H -0.748 -2.633 0.218
H -2.346 -3.153 -0.004

## CCO[C@@H]1CCCCOC[C@H]1S(N)(=O)=O, C9H19NO4S

Rotational constants (GHz): 0.658, 0.468, 0.343

34
CCO[C@@H]1CCCCOC[C@H]1S(N)(=O)=O
C 0.484 1.038 -3.685
C 0.454 -0.148 -2.753
O -0.167 0.258 -1.543
C -0.191 -0.761 -0.552
C -1.499 -0.635 0.243
C -2.109 0.765 0.375
C -1.203 1.894 0.855
C -0.504 1.654 2.180
O 0.323 0.495 2.197
C 1.322 0.470 1.191
C 1.125 -0.707 0.246
S 1.535 -2.257 1.065
N 0.535 -2.469 2.338
O 2.845 -2.067 1.596
O 1.247 -3.319 0.153
H -0.525 1.396 -3.876
H 0.941 0.759 -4.633
H 1.062 1.850 -3.248
H 1.470 -0.510 -2.562
H -0.112 -0.978 -3.189
H -0.196 -1.735 -1.049
H -1.354 -1.063 1.232
H -2.242 -1.253 -0.262
H -2.508 1.057 -0.596
H -2.964 0.679 1.050
H -1.806 2.798 0.976
H -0.475 2.120 0.077
H -1.232 1.490 2.974
H 0.095 2.531 2.447
H 2.298 0.382 1.670
H 1.313 1.388 0.604
H 1.938 -0.666 -0.486
H -0.369 -2.816 2.050
H 0.468 -1.641 2.918

## CCO[C@@H]1CCCNC[C@H]1F, C8H16FNO

Rotational constants (GHz): 1.763, 0.705, 0.548

27
CCO[C@@H]1CCCNC[C@H]1F
C 0.593 -3.892 -0.469
C 0.919 -2.419 -0.499
O -0.290 -1.696 -0.366
C -0.090 -0.294 -0.285
C 0.147 0.143 1.160
C 0.959 1.430 1.283
C 0.232 2.687 0.830
N -0.281 2.571 -0.530
C -1.518 1.807 -0.612
C -1.309 0.337 -0.923
F -1.188 0.184 -2.303
H -0.092 -4.142 -1.277
H 1.501 -4.481 -0.586
H 0.124 -4.158 0.476
H 1.403 -2.144 -1.442
H 1.608 -2.163 0.315
H 0.774 -0.010 -0.896
H 0.692 -0.663 1.652
H -0.809 0.230 1.686
H 1.259 1.568 2.324
H 1.873 1.323 0.694
H 0.925 3.527 0.861
H -0.581 2.905 1.541
H -0.426 3.490 -0.916
H -2.140 2.205 -1.412
H -2.094 1.886 0.320
H -2.192 -0.232 -0.624